# Acidities, calculated (isolated molecules, 298.15 K, from a machine-learned potential, ±0.6 kcal/mol)

## C=Cc1nsc(CC(=O)C(C)(C)C)n1

| ion formed | atom | deprotonation enthalpy (kcal/mol) |
| --- | --- | --- |
| C=Cc1nsc([CH-]C(=O)C(C)(C)C)n1 | C | 329.3 |

## C=Cc1oc(OC(=O)c2cccc3cn[nH]c23)nc1S

| ion formed | atom | deprotonation enthalpy (kcal/mol) |
| --- | --- | --- |
| C=Cc1oc(OC(=O)c2cccc3cn[nH]c23)nc1[S-] | S | 329.6 |
| C=Cc1oc(OC(=O)c2cccc3cn[n-]c23)nc1S | N | 341.7 |

## C=Cc1sc([N+](=O)[O-])nc1N

| ion formed | atom | deprotonation enthalpy (kcal/mol) |
| --- | --- | --- |
| C=Cc1sc([N+](=O)[O-])nc1[NH-] | N | 343.4 |

## C=Cc1scc(C)c1O

| ion formed | atom | deprotonation enthalpy (kcal/mol) |
| --- | --- | --- |
| C=Cc1scc(C)c1[O-] | O | 340.8 |